Distorted molecules, calculated positions (bohr), displacements from the relaxed shape (bohr), forces (hartree/bohr, ±0.00018) and work on the way back, half of force times distance (hartree). Atoms in the order of the SMILES, hydrogens last

O=S(=O)(OCOC(F)(F)F)c1ccccc1

{"atoms": ["O", "S", "O", "O", "C", "O", "C", "F", "F", "F", "C", "C", "C", "C", "C", "C", "H", "H", "H", "H", "H", "H", "H"],
 "positions": [[0.359, 3.788, -4.915], [1.69, 1.691, -3.116], [4.274, 1.727, -3.181], [0.481, -0.605, -4.109], [2.209, -3.191, -3.539], [1.913, -3.33, -0.495], [0.171, -4.597, -0.285], [-2.175, -3.323, -0.589], [-0.266, -7.145, -1.011], [0.362, -5.471, 2.202], [0.257, 2.142, -0.152], [-2.047, 3.145, 0.126], [-3.552, 3.374, 2.157], [-1.779, 2.917, 4.359], [0.369, 1.962, 4.157], [1.274, 1.973, 1.847], [1.021, -4.487, -4.919], [4.073, -2.884, -4.053], [-3.197, 3.287, -1.857], [-5.235, 3.866, 2.208], [-3.033, 3.15, 6.342], [1.503, 1.724, 5.992], [3.535, 1.194, 1.647]],
 "displacements": [[0.041, 0.261, 0.037], [0.208, -0.162, 0.101], [0.12, 0.04, -0.22], [0.018, 0.285, -0.07], [0.25, -0.172, -0.082], [0.015, 0.286, 0.358], [0.295, 0.341, -0.252], [0.118, 0.39, -0.219], [0.073, 0.013, 0.205], [0.178, -0.108, -0.2], [0.144, -0.125, 0.081], [0.34, 0.073, 0.222], [-0.06, 0.011, -0.107], [0.323, 0.054, -0.081], [-0.032, -0.113, -0.116], [-0.255, 0.203, -0.076], [-0.168, 0.062, -0.335], [0.146, -0.238, -0.178], [0.224, -0.182, -0.046], [0.195, -0.119, -0.198], [-0.062, 0.055, 0.067], [0.028, 0.022, 0.024], [0.067, 0.035, -0.099]],
 "forces": [[0.053, -0.0867, 0.0801], [-0.1307, 0.2053, -0.081], [0.0876, -0.0204, 0.0181], [0.0216, -0.1315, -0.0176], [-0.102, 0.0451, -0.0002], [0.2202, 0.1172, -0.1646], [-0.2592, -0.1982, 0.1505], [0.038, -0.0291, -0.0032], [0.0117, 0.0373, -0.0713], [-0.0138, 0.0418, 0.0322], [-0.0704, 0.0338, -0.1887], [-0.1553, 0.0107, -0.1455], [0.2422, -0.0498, 0.0505], [-0.2637, 0.0595, 0.0692], [0.1047, -0.015, 0.1099], [0.2997, -0.1077, 0.1334], [0.0253, 0.0148, 0.0489], [0.0348, 0.0095, 0.0021], [0.0291, 0.0045, 0.0444], [-0.1523, 0.0473, 0.0069], [0.0474, -0.0075, -0.0474], [-0.012, -0.0033, -0.0387], [-0.0561, 0.0223, 0.012]],
 "work": [[0.0087], [0.0343], [-0.0029], [0.0179], [0.0166], [0.0111], [0.091], [0.0031], [0.0066], [0.0067], [0.0148], [0.0422], [0.0102], [0.0438], [0.0072], [0.0542], [0.0099], [-0.0012], [-0.0018], [0.0183], [0.0033], [0.0007], [0.0021]]}

Sum of the work: 0.3968 hartree. Energy above the relaxed shape: 0.4066 hartree

O=P(O)(O)O/C=C/B(O)O

{"atoms": ["O", "P", "O", "O", "O", "C", "C", "B", "O", "O", "H", "H", "H", "H", "H", "H"],
 "positions": [[1.944, 5.076, 1.269], [0.716, 4.495, -1.12], [-1.108, 6.58, -2.204], [2.527, 3.961, -3.42], [-1.045, 2.081, -1.146], [-0.335, -0.064, 0.168], [-1.517, -2.251, -0.204], [-0.743, -4.634, 1.303], [-2.038, -6.818, 0.831], [1.105, -4.133, 2.84], [-1.941, 7.494, -0.875], [4.108, 4.834, -3.237], [1.179, 0.214, 1.513], [-3.023, -2.319, -1.587], [-1.508, -8.255, 1.793], [1.598, -5.96, 3.9]],
 "displacements": [[0.0, 0.0, 0.0], [0.0, 0.0, 0.0], [0.0, 0.0, 0.0], [0.0, 0.0, 0.0], [0.0, 0.0, 0.0], [0.0, 0.0, 0.0], [0.0, 0.0, 0.0], [0.0, 0.0, 0.0], [0.0, 0.0, 0.0], [-0.081, 0.303, -0.176], [0.0, 0.0, 0.0], [0.0, 0.0, 0.0], [0.0, 0.0, 0.0], [0.0, 0.0, 0.0], [0.0, 0.0, 0.0], [0.0, 0.0, 0.0]],
 "forces": [[0.0005, 0.0005, 0.0003], [-0.0015, -0.0018, 0.0004], [0.0001, 0.0003, -0.0004], [0.0006, 0.0002, -0.0005], [0.0001, 0.0024, -0.0008], [-0.0008, -0.0013, -0.0005], [-0.0099, 0.002, -0.01], [-0.0457, 0.013, -0.0463], [0.0047, -0.0024, 0.0051], [0.07, -0.0991, 0.0973], [-0.0001, 0.0001, 0.0003], [0.0, 0.0, 0.0], [-0.0003, 0.0005, -0.0004], [-0.0002, 0.0019, -0.0008], [-0.0002, -0.0019, 0.0005], [-0.0172, 0.0857, -0.0442]],
 "work": [[0.0], [0.0], [0.0], [0.0], [0.0], [0.0], [0.0], [0.0], [0.0], [0.0264], [0.0], [0.0], [0.0], [0.0], [0.0], [0.0]]}

Sum of the work: 0.0264 hartree. Energy above the relaxed shape: 0.0313 hartree

OB(O)[C@H]1C=C[C@H](B(O)O)C=C1

{"atoms": ["O", "B", "O", "C", "C", "C", "C", "B", "O", "O", "C", "C", "H", "H", "H", "H", "H", "H", "H", "H", "H", "H"],
 "positions": [[5.247, -1.798, 2.586], [3.304, -3.404, 2.057], [3.236, -5.694, 3.218], [1.061, -2.656, 0.199], [-1.056, -1.64, 1.811], [-1.916, 0.727, 1.683], [-1.095, 2.473, -0.327], [-3.417, 3.386, -1.902], [-5.032, 5.178, -1.022], [-3.943, 2.23, -4.145], [1.071, 1.625, -1.835], [1.913, -0.755, -1.723], [5.086, -0.225, 1.694], [4.619, -5.907, 4.372], [0.434, -4.394, -0.734], [-1.841, -2.914, 3.207], [-3.402, 1.322, 2.958], [-0.422, 4.358, 0.756], [-6.459, 5.399, -2.12], [-2.705, 0.974, -4.564], [1.874, 2.891, -3.234], [3.382, -1.343, -3.029]],
 "displacements": [[0.0, 0.0, 0.0], [0.0, 0.0, 0.0], [0.0, 0.0, 0.0], [0.0, 0.0, 0.0], [0.0, 0.0, 0.0], [0.0, 0.0, 0.0], [-0.062, -0.17, -0.097], [0.0, 0.0, 0.0], [0.0, 0.0, 0.0], [0.0, 0.0, 0.0], [0.0, 0.0, 0.0], [0.0, 0.0, 0.0], [0.0, 0.0, 0.0], [0.0, 0.0, 0.0], [0.0, 0.0, 0.0], [0.0, 0.0, 0.0], [0.0, 0.0, 0.0], [0.0, 0.0, 0.0], [0.0, 0.0, 0.0], [0.0, 0.0, 0.0], [0.0, 0.0, 0.0], [0.0, 0.0, 0.0]],
 "forces": [[-0.0001, 0.0006, -0.0002], [-0.0003, 0.0001, -0.0004], [0.0, -0.0001, 0.0], [-0.0011, -0.0006, -0.0006], [-0.0007, -0.0027, 0.0041], [-0.0042, -0.019, 0.0003], [0.0193, 0.0762, 0.0408], [-0.009, -0.0072, -0.0094], [0.0024, 0.0001, 0.0016], [-0.0034, 0.0029, -0.0042], [0.0036, -0.017, -0.011], [0.0049, -0.0015, -0.0028], [0.0001, -0.0005, 0.0003], [-0.0001, 0.0001, 0.0], [0.0, -0.0001, -0.0001], [0.0014, -0.0002, 0.0013], [0.0007, 0.0018, -0.0013], [-0.0138, -0.0334, -0.021], [0.0006, -0.0001, -0.0003], [0.0001, -0.0005, 0.0], [-0.0016, 0.001, 0.0015], [0.0013, 0.0001, 0.0016]],
 "work": [[0.0], [0.0], [0.0], [0.0], [0.0], [0.0], [0.0091], [0.0], [0.0], [0.0], [0.0], [0.0], [0.0], [0.0], [0.0], [0.0], [0.0], [0.0], [0.0], [0.0], [0.0], [0.0]]}

Sum of the work: 0.0091 hartree. Energy above the relaxed shape: 0.0098 hartree

O=C1[C@@H](O)CC[C@@H]1c1ccco1

{"atoms": ["O", "C", "C", "O", "C", "C", "C", "C", "C", "C", "C", "O", "H", "H", "H", "H", "H", "H", "H", "H", "H", "H"],
 "positions": [[-4.129, 1.18, 1.423], [-2.259, 0.753, -0.521], [-3.206, 0.025, -2.876], [-5.642, 0.753, -3.594], [-1.073, 1.198, -4.4], [1.23, 0.724, -2.703], [0.279, 1.301, -0.013], [1.512, -0.107, 2.066], [2.704, 0.607, 4.219], [3.44, -1.676, 5.475], [2.628, -3.593, 3.991], [1.447, -2.678, 1.895], [-2.993, -2.045, -2.933], [-6.609, 0.909, -2.054], [-1.435, 3.22, -4.603], [-0.881, 0.379, -6.273], [1.792, -1.255, -2.815], [2.855, 1.873, -3.209], [0.476, 3.316, 0.397], [3.01, 2.519, 4.834], [4.429, -1.858, 7.24], [2.734, -5.615, 4.134]],
 "displacements": [[0.0, 0.0, 0.0], [0.31, -0.071, -0.323], [0.0, 0.0, 0.0], [0.0, 0.0, 0.0], [0.0, 0.0, 0.0], [0.0, 0.0, 0.0], [0.0, 0.0, 0.0], [0.0, 0.0, 0.0], [0.0, 0.0, 0.0], [0.0, 0.0, 0.0], [0.0, 0.0, 0.0], [0.0, 0.0, 0.0], [0.0, 0.0, 0.0], [0.0, 0.0, 0.0], [0.0, 0.0, 0.0], [0.0, 0.0, 0.0], [0.0, 0.0, 0.0], [0.0, 0.0, 0.0], [0.0, 0.0, 0.0], [0.0, 0.0, 0.0], [0.0, 0.0, 0.0], [0.0, 0.0, 0.0]],
 "forces": [[0.0985, -0.0223, -0.1042], [-0.1932, 0.035, 0.204], [0.0038, -0.0162, -0.055], [0.0066, -0.0005, 0.008], [0.0081, -0.0004, -0.0208], [0.022, 0.003, -0.0131], [0.056, 0.0047, -0.0149], [-0.0021, -0.0039, 0.0028], [0.0001, 0.001, -0.0014], [0.0002, 0.0002, 0.0001], [-0.0004, 0.0003, -0.0007], [0.0001, 0.0004, -0.0004], [-0.0001, -0.0015, -0.0043], [0.002, 0.0006, 0.0025], [-0.0006, -0.0004, 0.0005], [0.0012, 0.0013, -0.0008], [-0.0001, -0.0001, 0.0003], [0.0009, -0.0009, -0.0021], [-0.0025, -0.0007, -0.0005], [-0.0002, 0.0001, 0.0003], [-0.0002, 0.0001, -0.0003], [0.0, 0.0001, 0.0]],
 "work": [[0.0], [0.0641], [0.0], [0.0], [0.0], [0.0], [0.0], [0.0], [0.0], [0.0], [0.0], [0.0], [0.0], [0.0], [0.0], [0.0], [0.0], [0.0], [0.0], [0.0], [0.0], [0.0]]}

Sum of the work: 0.0641 hartree. Energy above the relaxed shape: 0.0742 hartree